Calculated conformers of O=C(CO)OC(=O)CCc1ccccc1 (isolated molecules, atoms numbered as in the SMILES, hydrogens last, machine-learned potential, ±0.1 kcal/mol):

| conformer | shape | relative energy (kcal/mol) |
| --- | --- | --- |
| 1 | O1-C2-C3-O4 156°; C2-C3-O4-H18 96°; O1-C2-O5-C6 134°; C2-O5-C6-O7 -17°; O5-C6-C8-C9 -158° | 0.00 |
| 2 | O1-C2-C3-O4 -13°; C2-C3-O4-H18 18°; O1-C2-O5-C6 -168°; C2-O5-C6-O7 21°; O5-C6-C8-C9 55°; hydrogen bond O4-H···O1 2.08 Å | 0.19 |
| 3 | O1-C2-C3-O4 -11°; C2-C3-O4-H18 12°; O1-C2-O5-C6 -165°; C2-O5-C6-O7 14°; O5-C6-C8-C9 116°; hydrogen bond O4-H···O1 2.07 Å | 0.64 |
| 4 | O1-C2-C3-O4 -152°; C2-C3-O4-H18 -81°; O1-C2-O5-C6 -135°; C2-O5-C6-O7 -2°; O5-C6-C8-C9 66°; hydrogen bond O4-H···O7 2.13 Å | 0.97 |